Conformers, calculated (gas phase, atoms numbered as in the SMILES, hydrogens last, from a machine-learned potential, ±0.1 kcal/mol):

**CC(=O)[C@@H](O)[C@@H](O)COC(F)(F)F**

conformer: shape, ΔE (kcal/mol)
1: C1-C2-C4-O5 174°; C2-C4-O5-H18 3°; C2-C4-C6-O7 68°; C4-C6-O7-H20 170°; C4-C6-C8-O9 -178°; hydrogen bond O5-H···O3 1.93 Å, 0.00
2: C1-C2-C4-O5 173°; C2-C4-O5-H18 4°; C2-C4-C6-O7 64°; C4-C6-O7-H20 80°; C4-C6-C8-O9 -68°; hydrogen bond O5-H···O3 1.93 Å; hydrogen bond O7-H···O9 2.23 Å, 0.22
3: C1-C2-C4-O5 75°; C2-C4-O5-H18 83°; C2-C4-C6-O7 -63°; C4-C6-O7-H20 61°; C4-C6-C8-O9 54°; hydrogen bond O5-H···O7 2.27 Å; hydrogen bond O7-H···O3 2.03 Å, 2.02

**CC(=O)[C@@H](O)[C@H](O)COC(F)(F)F**

1: C1-C2-C4-O5 -174°; C2-C4-O5-H18 -10°; C2-C4-C6-O7 -62°; C4-C6-O7-H20 -45°; C4-C6-C8-O9 -65°; hydrogen bond O5-H···O3 1.96 Å; hydrogen bond O7-H···O5 2.28 Å, 0.00
2: C1-C2-C4-O5 -175°; C2-C4-O5-H18 -8°; C2-C4-C6-O7 -65°; C4-C6-O7-H20 -44°; C4-C6-C8-O9 -58°; hydrogen bond O5-H···O3 1.96 Å; hydrogen bond O7-H···O5 2.23 Å, 0.78
3: C1-C2-C4-O5 170°; C2-C4-O5-H18 4°; C2-C4-C6-O7 72°; C4-C6-O7-H20 178°; C4-C6-C8-O9 -175°; hydrogen bond O5-H···O3 1.96 Å, 1.99
4: C1-C2-C4-O5 68°; C2-C4-O5-H18 80°; C2-C4-C6-O7 -67°; C4-C6-O7-H20 70°; C4-C6-C8-O9 -63°; hydrogen bond O5-H···O7 2.24 Å; hydrogen bond O7-H···O3 2.11 Å, 2.62
5: C1-C2-C4-O5 -7°; C2-C4-O5-H18 80°; C2-C4-C6-O7 -72°; C4-C6-O7-H20 -174°; C4-C6-C8-O9 175°; hydrogen bond O5-H···O7 2.18 Å, 2.86